## Bond dissociation enthalpies, computed (isolated molecules, 298.15 K, from a machine-learned potential, ±0.03 eV)

### CC(=O)c1ccc2ccc(C(C)(C)C)nc2c1

| bond | radicals formed | bond dissociation enthalpy (eV) |
| --- | --- | --- |
| C-C | C[C](C)c1ccc2ccc(C(C)=O)cc2n1 + [CH3] (methyl radical) | 3.269 |
| C-C | [CH3] (methyl radical) + CC(C)(C)c1ccc2ccc([C]=O)cc2n1 | 3.702 |
| C-C | CC(=O)c1ccc2cc[c]nc2c1 + C[C](C)C (tert-butyl radical) | 4.132 |
| C-H | [CH2]C(=O)c1ccc2ccc(C(C)(C)C)nc2c1 + [H] (hydrogen atom) | 4.189 |
| C-C | C[C]=O (acetyl radical) + CC(C)(C)c1ccc2cc[c]cc2n1 | 4.264 |
| C-H | [CH2]C(C)(C)c1ccc2ccc(C(C)=O)cc2n1 + [H] (hydrogen atom) | 4.422 |
| C-H | CC(=O)c1ccc2c[c]c(C(C)(C)C)nc2c1 + [H] (hydrogen atom) | 4.844 |
| C-H | CC(=O)c1ccc2[c]cc(C(C)(C)C)nc2c1 + [H] (hydrogen atom) | 4.869 |
| C-H | CC(=O)c1c[c]c2ccc(C(C)(C)C)nc2c1 + [H] (hydrogen atom) | 4.887 |
| C-H | CC(=O)c1[c]cc2ccc(C(C)(C)C)nc2c1 + [H] (hydrogen atom) | 4.918 |
| C-H | CC(=O)c1[c]c2nc(C(C)(C)C)ccc2cc1 + [H] (hydrogen atom) | 4.940 |

### CC(=O)c1ccc2ccc(C(C)=O)nc2c1

| bond | radicals formed | bond dissociation enthalpy (eV) |
| --- | --- | --- |
| C-C | [CH3] (methyl radical) + CC(=O)c1ccc2ccc([C]=O)cc2n1 | 3.717 |
| C-C | CC(=O)c1ccc2ccc([C]=O)nc2c1 + [CH3] (methyl radical) | 3.851 |
| C-C | CC(=O)c1ccc2cc[c]nc2c1 + C[C]=O (acetyl radical) | 4.042 |
| C-H | [CH2]C(=O)c1ccc2ccc(C(C)=O)cc2n1 + [H] (hydrogen atom) | 4.145 |
| C-H | [CH2]C(=O)c1ccc2ccc(C(C)=O)nc2c1 + [H] (hydrogen atom) | 4.190 |
| C-C | C[C]=O (acetyl radical) + CC(=O)c1ccc2cc[c]cc2n1 | 4.256 |
| C-H | CC(=O)c1ccc2[c]cc(C(C)=O)nc2c1 + [H] (hydrogen atom) | 4.885 |
| C-H | CC(=O)c1c[c]c2ccc(C(C)=O)nc2c1 + [H] (hydrogen atom) | 4.902 |
| C-H | CC(=O)c1[c]cc2ccc(C(C)=O)nc2c1 + [H] (hydrogen atom) | 4.918 |
| C-H | CC(=O)c1[c]c2nc(C(C)=O)ccc2cc1 + [H] (hydrogen atom) | 4.946 |
| C-H | CC(=O)c1ccc2c[c]c(C(C)=O)nc2c1 + [H] (hydrogen atom) | 4.998 |

### CC(=O)c1ccc2ccc(C(C)C)nc2c1

| bond | radicals formed | bond dissociation enthalpy (eV) |
| --- | --- | --- |
| C-C | C[CH]c1ccc2ccc(C(C)=O)cc2n1 + [CH3] (methyl radical) | 3.309 |
| C-C | [CH3] (methyl radical) + CC(C)c1ccc2ccc([C]=O)cc2n1 | 3.703 |
| C-H | C[C](C)c1ccc2ccc(C(C)=O)cc2n1 + [H] (hydrogen atom) | 3.726 |
| C-H | [CH2]C(=O)c1ccc2ccc(C(C)C)nc2c1 + [H] (hydrogen atom) | 4.189 |
| C-C | CC(=O)c1ccc2cc[c]nc2c1 + C[CH]C (isopropyl radical) | 4.220 |
| C-C | C[C]=O (acetyl radical) + CC(C)c1ccc2cc[c]cc2n1 | 4.261 |
| C-H | [CH2]C(C)c1ccc2ccc(C(C)=O)cc2n1 + [H] (hydrogen atom) | 4.415 |
| C-H | CC(=O)c1ccc2[c]cc(C(C)C)nc2c1 + [H] (hydrogen atom) | 4.873 |
| C-H | CC(=O)c1ccc2c[c]c(C(C)C)nc2c1 + [H] (hydrogen atom) | 4.881 |
| C-H | CC(=O)c1c[c]c2ccc(C(C)C)nc2c1 + [H] (hydrogen atom) | 4.887 |
| C-H | CC(=O)c1[c]cc2ccc(C(C)C)nc2c1 + [H] (hydrogen atom) | 4.920 |
| C-H | CC(=O)c1[c]c2nc(C(C)C)ccc2cc1 + [H] (hydrogen atom) | 4.940 |

### CC(=O)c1ccc2ccc(C(N)=O)nc2c1

| bond | radicals formed | bond dissociation enthalpy (eV) |
| --- | --- | --- |
| C-C | [CH3] (methyl radical) + NC(=O)c1ccc2ccc([C]=O)cc2n1 | 3.713 |
| C-H | [CH2]C(=O)c1ccc2ccc(C(N)=O)nc2c1 + [H] (hydrogen atom) | 4.191 |
| C-C | C[C]=O (acetyl radical) + NC(=O)c1ccc2cc[c]cc2n1 | 4.252 |
| C-C | CC(=O)c1ccc2cc[c]nc2c1 + N[C]=O | 4.290 |
| C-N | CC(=O)c1ccc2ccc([C]=O)nc2c1 + [NH2] (amino radical) | 4.549 |
| C-H | CC(=O)c1ccc2[c]cc(C(N)=O)nc2c1 + [H] (hydrogen atom) | 4.894 |
| C-H | CC(=O)c1c[c]c2ccc(C(N)=O)nc2c1 + [H] (hydrogen atom) | 4.904 |
| C-H | CC(=O)c1[c]cc2ccc(C(N)=O)nc2c1 + [H] (hydrogen atom) | 4.911 |
| C-H | CC(=O)c1[c]c2nc(C(N)=O)ccc2cc1 + [H] (hydrogen atom) | 4.940 |
| C-H | CC(=O)c1ccc2c[c]c(C(N)=O)nc2c1 + [H] (hydrogen atom) | 5.022 |
| N-H | CC(=O)c1ccc2ccc(C([NH])=O)nc2c1 + [H] (hydrogen atom) | 5.041 |

### CC(=O)c1ccc2ccc(C3CC3)nc2c1

| bond | radicals formed | bond dissociation enthalpy (eV) |
| --- | --- | --- |
| C-C | [CH3] (methyl radical) + O=[C]c1ccc2ccc(C3CC3)nc2c1 | 3.700 |
| C-H | [CH2]C(=O)c1ccc2ccc(C3CC3)nc2c1 + [H] (hydrogen atom) | 4.190 |
| C-C | C[C]=O (acetyl radical) + [c]1ccc2ccc(C3CC3)nc2c1 | 4.260 |
| C-H | CC(=O)c1ccc2ccc([C]3CC3)nc2c1 + [H] (hydrogen atom) | 4.369 |
| C-H | CC(=O)c1ccc2ccc(C3[CH]C3)nc2c1 + [H] (hydrogen atom) | 4.725 |
| C-C | CC(=O)c1ccc2cc[c]nc2c1 + [CH]1CC1 | 4.791 |
| C-H | CC(=O)c1ccc2[c]cc(C3CC3)nc2c1 + [H] (hydrogen atom) | 4.879 |
| C-H | CC(=O)c1c[c]c2ccc(C3CC3)nc2c1 + [H] (hydrogen atom) | 4.887 |
| C-H | CC(=O)c1ccc2c[c]c(C3CC3)nc2c1 + [H] (hydrogen atom) | 4.900 |
| C-H | CC(=O)c1[c]cc2ccc(C3CC3)nc2c1 + [H] (hydrogen atom) | 4.919 |
| C-H | CC(=O)c1[c]c2nc(C3CC3)ccc2cc1 + [H] (hydrogen atom) | 4.939 |

### CC(=O)c1ccc2ccc(C=O)cc2n1

| bond | radicals formed | bond dissociation enthalpy (eV) |
| --- | --- | --- |
| C-C | [CH3] (methyl radical) + O=[C]c1ccc2ccc(C=O)cc2n1 | 3.858 |
| C-H | CC(=O)c1ccc2ccc([C]=O)cc2n1 + [H] (hydrogen atom) | 3.965 |
| C-C | C[C]=O (acetyl radical) + O=Cc1ccc2cc[c]nc2c1 | 4.041 |
| C-H | [CH2]C(=O)c1ccc2ccc(C=O)cc2n1 + [H] (hydrogen atom) | 4.144 |
| C-C | CC(=O)c1ccc2cc[c]cc2n1 + [CH]=O (formyl radical) | 4.297 |
| C-H | CC(=O)c1c[c]c2ccc(C=O)cc2n1 + [H] (hydrogen atom) | 4.886 |
| C-H | CC(=O)c1ccc2[c]cc(C=O)cc2n1 + [H] (hydrogen atom) | 4.906 |
| C-H | CC(=O)c1ccc2c[c]c(C=O)cc2n1 + [H] (hydrogen atom) | 4.983 |
| C-H | CC(=O)c1[c]cc2ccc(C=O)cc2n1 + [H] (hydrogen atom) | 4.999 |
| C-H | CC(=O)c1ccc2ccc(C=O)[c]c2n1 + [H] (hydrogen atom) | 5.015 |

### CC(=O)c1ccc2ccc(C=O)nc2c1

| bond | radicals formed | bond dissociation enthalpy (eV) |
| --- | --- | --- |
| C-C | [CH3] (methyl radical) + O=[C]c1ccc2ccc(C=O)nc2c1 | 3.723 |
| C-C | CC(=O)c1ccc2cc[c]nc2c1 + [CH]=O (formyl radical) | 4.039 |
| C-H | CC(=O)c1ccc2ccc([C]=O)nc2c1 + [H] (hydrogen atom) | 4.056 |
| C-H | [CH2]C(=O)c1ccc2ccc(C=O)nc2c1 + [H] (hydrogen atom) | 4.190 |
| C-C | C[C]=O (acetyl radical) + O=Cc1ccc2cc[c]cc2n1 | 4.254 |
| C-H | CC(=O)c1ccc2[c]cc(C=O)nc2c1 + [H] (hydrogen atom) | 4.893 |
| C-H | CC(=O)c1c[c]c2ccc(C=O)nc2c1 + [H] (hydrogen atom) | 4.904 |
| C-H | CC(=O)c1[c]cc2ccc(C=O)nc2c1 + [H] (hydrogen atom) | 4.924 |
| C-H | CC(=O)c1[c]c2nc(C=O)ccc2cc1 + [H] (hydrogen atom) | 4.953 |
| C-H | CC(=O)c1ccc2c[c]c(C=O)nc2c1 + [H] (hydrogen atom) | 5.005 |

### CC(=O)c1ccc2ccc(CO)cc2n1

| bond | radicals formed | bond dissociation enthalpy (eV) |
| --- | --- | --- |
| C-O | [CH2]c1ccc2ccc(C(C)=O)nc2c1 + [OH] (hydroxyl radical) | 3.506 |
| C-H | CC(=O)c1ccc2ccc([CH]O)cc2n1 + [H] (hydrogen atom) | 3.560 |
| C-C | [CH3] (methyl radical) + O=[C]c1ccc2ccc(CO)cc2n1 | 3.844 |
| C-C | C[C]=O (acetyl radical) + OCc1ccc2cc[c]nc2c1 | 4.039 |
| C-H | [CH2]C(=O)c1ccc2ccc(CO)cc2n1 + [H] (hydrogen atom) | 4.144 |
| C-C | CC(=O)c1ccc2cc[c]cc2n1 + [CH2]O | 4.326 |
| O-H | CC(=O)c1ccc2ccc(C[O])cc2n1 + [H] (hydrogen atom) | 4.575 |
| C-H | CC(=O)c1c[c]c2ccc(CO)cc2n1 + [H] (hydrogen atom) | 4.876 |
| C-H | CC(=O)c1ccc2[c]cc(CO)cc2n1 + [H] (hydrogen atom) | 4.898 |
| C-H | CC(=O)c1ccc2c[c]c(CO)cc2n1 + [H] (hydrogen atom) | 4.924 |
| C-H | CC(=O)c1ccc2ccc(CO)[c]c2n1 + [H] (hydrogen atom) | 4.985 |
| C-H | CC(=O)c1[c]cc2ccc(CO)cc2n1 + [H] (hydrogen atom) | 4.995 |